Conformers, computed (isolated molecules, atoms numbered as in the SMILES, hydrogens last, from a machine-learned potential, ±0.4 kJ/mol)

O=C(N[C@H]1Nc2scnc2O1)N[C@]1(CCO)Cc2conc2S1

conformer,shape,ΔE (kJ/mol)
1,O1-C2-N3-C4 -171°; C2-N3-C4-N5 -68°; O1-C2-N12-C13 17°; C2-N12-C13-C14 56°; N12-C13-C14-C15 52°,0.0
2,O1-C2-N3-C4 -15°; C2-N3-C4-N5 156°; O1-C2-N12-C13 -9°; C2-N12-C13-C14 177°; N12-C13-C14-C15 62°; hydrogen bond N12-H···O16 1.94 Å,0.9
3,O1-C2-N3-C4 3°; C2-N3-C4-N5 138°; O1-C2-N12-C13 -3°; C2-N12-C13-C14 177°; N12-C13-C14-C15 -53°; hydrogen bond N12-H···O16 1.97 Å,8.6
4,O1-C2-N3-C4 -9°; C2-N3-C4-N5 63°; O1-C2-N12-C13 -160°; C2-N12-C13-C14 172°; N12-C13-C14-C15 178°; hydrogen bond N5-H···O1 2.20 Å,11.9
5,O1-C2-N3-C4 5°; C2-N3-C4-N5 117°; O1-C2-N12-C13 12°; C2-N12-C13-C14 65°; N12-C13-C14-C15 37°,16.2

C=C/C=C/C=C/C#CC

conformer,shape,ΔE (kJ/mol)
1,C1-C2-C3-C4 -180°; C3-C4-C5-C6 180°,0.0
2,C1-C2-C3-C4 180°; C3-C4-C5-C6 -25°,13.9
3,C1-C2-C3-C4 -31°; C3-C4-C5-C6 -29°,26.6